# Geometry (computed, gas phase, Å, at the energy minimum)

50
C18H26N2O3S
S -2.842 -2.913 -0.073
O 0.691 -0.080 1.860
H -0.616 -1.148 0.117
H -0.629 -2.630 -2.389
H 4.022 2.067 -0.361
C -2.573 -2.036 -1.654
H -0.695 -4.032 -0.262
C -0.733 -1.059 3.491
H 1.022 1.942 1.798
C 0.207 1.307 -0.065
H -2.878 -2.711 -2.454
C -1.556 1.754 -2.090
C -1.031 -3.104 0.197
O 2.155 -0.792 -0.975
H -4.048 1.090 -0.969
C 2.954 2.111 -0.136
C 2.906 -0.449 0.164
H -3.335 -0.005 0.216
H -2.279 1.920 -2.877
H 0.077 2.671 -3.138
C 2.566 0.926 0.767
C -0.144 0.229 2.973
H -4.488 -1.098 -1.745
H -0.770 -0.884 -2.193
C -1.915 1.051 -0.939
H -1.413 -1.488 2.755
H 2.519 1.403 -2.119
H 0.461 0.727 3.736
C 2.153 2.167 -1.432
H 0.056 -1.778 3.709
N -0.402 -1.974 -0.440
H -0.827 -3.123 1.264
C -3.246 0.367 -0.803
H 1.384 -1.324 -0.700
C -1.033 -1.844 -1.750
C -0.243 2.174 -2.230
C -3.444 -0.782 -1.799
C 3.417 1.064 2.015
H 3.961 -0.435 -0.126
H -0.938 0.906 2.653
C 1.097 1.065 1.143
H 2.303 3.136 -1.911
H 4.446 0.666 1.922
H 2.787 -1.204 0.946
H -3.294 -0.404 -2.816
C 0.686 1.916 -1.224
O 3.064 1.595 3.039
H -1.293 -0.873 4.406
H 2.786 3.029 0.435
N -1.054 0.883 0.066
SMILES: CCO[C@@H]1c2nc(CC[C@H]3CNCS3)ccc2CC[C@]1(C=O)CO

19
C6H8N2O3
H -2.281 -1.525 -2.861
C 1.532 -0.271 2.829
H 0.624 -0.078 3.398
O -0.512 -0.968 1.093
C -2.735 -0.558 -3.062
H 1.354 1.465 1.542
H 1.618 -1.352 2.730
C 0.262 -0.150 0.692
H -0.073 1.352 -2.681
N 3.594 0.645 4.156
H -3.294 -0.239 -2.186
C 1.449 0.384 1.455
C -0.825 0.618 -2.421
O -1.721 0.406 -3.375
H 2.352 0.195 0.876
H -3.372 -0.601 -3.936
O 0.221 0.452 -0.523
C 2.681 0.231 3.581
N -0.874 -0.006 -1.309
SMILES: CO/C=N/OC(=O)CCC#N

19
C6H8N2O3
O -0.206 1.505 0.849
N -1.016 1.642 -1.673
H -2.905 -1.003 0.282
C 2.113 0.007 1.477
O 0.347 1.329 -1.342
O -1.308 -0.526 -0.950
H 1.714 0.549 2.332
C -1.750 0.623 -1.435
H 2.416 0.361 -0.649
C 0.591 1.282 -0.019
H 2.615 1.783 0.374
H -2.949 -1.737 -1.349
N 0.714 -2.188 1.180
C 2.026 0.878 0.224
H 3.149 -0.254 1.685
C -2.312 -1.447 -0.514
H -1.773 -2.306 -0.133
H -2.805 0.729 -1.664
C 1.340 -1.228 1.325
SMILES: CO/C=N\OC(=O)CCC#N

21
C8H12O
C -1.166 0.724 0.601
H -1.078 0.876 2.707
H 0.049 -1.609 1.333
C -1.269 1.725 -0.211
H -1.405 2.775 -0.390
H -1.768 -0.118 -1.389
H -2.001 -0.502 2.093
C 0.117 -0.803 2.071
H 1.324 1.858 -0.704
C 0.518 -1.217 -2.115
C -1.103 0.103 1.939
O 1.334 -0.102 1.942
C 1.438 0.909 -1.212
H -0.142 -1.230 -2.983
H 1.537 -1.395 -2.451
H 2.421 0.653 -1.584
H 1.429 0.158 1.018
C -0.968 0.403 -0.866
H 0.125 -1.254 3.061
C 0.395 0.089 -1.389
H 0.212 -2.044 -1.471
SMILES: C=C(C)[C@@H]1C=C1CCO

24
C7H11F2NO3
C 2.829 -0.428 2.044
H 2.178 -0.531 2.912
H 3.676 0.194 2.310
F -0.539 -2.816 -0.028
H -2.766 3.231 -0.226
N 1.169 -0.580 0.282
C -1.231 -2.054 -0.935
H -1.739 2.820 1.170
C 2.068 0.236 0.926
O -0.793 0.638 0.047
O 2.223 1.396 0.607
C -2.292 2.424 0.320
C 0.275 -0.029 -0.674
O -1.097 1.990 -1.726
H 3.171 -1.421 1.755
C -0.313 -1.071 -1.608
H 0.803 0.731 -1.243
H -2.061 -1.596 -0.402
H 0.490 -1.623 -2.095
H 0.959 -1.482 0.673
C -1.347 1.697 -0.585
F -1.733 -2.912 -1.855
H -0.888 -0.551 -2.372
H -3.041 1.736 0.704
SMILES: CC(=O)N[C@@H](CC(F)F)OC(C)=O

25
C11H12O2
H -3.399 0.244 0.235
C 0.248 -1.011 -0.189
C 1.671 -1.472 -0.377
C -1.564 2.093 0.964
O -2.865 2.646 0.757
C -2.387 -0.119 0.129
H 1.968 -0.560 -2.362
C -0.823 -1.845 -0.495
C 2.417 -0.633 -1.377
O 2.925 0.615 -0.893
C -1.322 0.726 0.440
H -0.633 -2.845 -0.863
C -2.471 2.330 2.092
C -0.015 0.280 0.274
H 4.390 -0.854 -0.431
C 3.855 -0.409 -1.261
C -2.134 -1.401 -0.338
H 1.676 -2.511 -0.713
H -0.755 2.800 0.814
H 2.212 -1.429 0.570
H -2.980 1.478 2.527
H -2.314 3.184 2.738
H -2.957 -2.055 -0.589
H 4.441 -0.195 -2.145
H 0.814 0.942 0.494
SMILES: c1cc(C[C@@H]2CO2)cc([C@@H]2CO2)c1